Relaxed molecules: calculated positions (Å); atoms in the order of the SMILES, hydrogens last

atom x y z
C1 0.309 -0.180 -3.594
P2 0.195 0.627 -1.945
C3 1.925 0.336 -1.388
C4 -0.627 -0.717 -1.022
C5 -2.124 -0.708 -0.790
C6 -1.404 -0.428 0.246
C7 -1.192 -0.043 1.645
C8 -0.045 -0.739 2.420
C9 0.286 0.620 3.072
C10 -0.465 1.304 1.910
H11 0.955 0.405 -4.248
H12 0.709 -1.193 -3.516
H13 -0.681 -0.224 -4.047
H14 2.611 0.921 -2.000
H15 2.199 -0.719 -1.462
H16 2.040 0.657 -0.353
H17 -0.130 -1.689 -1.103
H18 -3.079 -0.850 -1.259
H19 -2.127 -0.089 2.203
H20 -0.308 -1.575 3.064
H21 0.738 -1.047 1.728
H22 -0.243 0.748 4.015
H23 1.334 0.872 3.216
H24 0.204 1.543 1.084
H25 -1.086 2.168 2.126

Bonds of each atom but hydrogen, with their lengths:
C1: P2 1.839, H11 1.090, H12 1.092, H13 1.090
P2: C1 1.839, C3 1.841, C4 1.826
C3: P2 1.841, H14 1.090, H15 1.093, H16 1.090
C4: P2 1.826, C5 1.515, C6 1.515, H17 1.095
C5: C4 1.515, C6 1.292, H18 1.073
C6: C4 1.515, C5 1.292, C7 1.466
C7: C6 1.466, C8 1.549, C10 1.553, H19 1.090
C8: C7 1.549, C9 1.543, H20 1.088, H21 1.089
C9: C8 1.543, C10 1.543, H22 1.089, H23 1.087
C10: C7 1.553, C9 1.543, H24 1.089, H25 1.086

Double bond: C5=C6

SMILES: CP(C)[C@@H]1C=C1C1CCC1

atom x y z
C1 0.711 2.144 1.962
O2 0.706 2.800 0.711
C3 -0.475 2.547 -0.015
C4 -0.624 1.144 -0.418
C5 -0.728 -0.023 -0.738
P6 -0.984 -1.692 -1.256
C7 0.609 -1.982 -2.123
C8 -0.634 -2.550 0.330
H9 1.634 2.422 2.460
H10 -0.140 2.460 2.573
H11 0.676 1.059 1.840
H12 -1.353 2.846 0.569
H13 -0.429 3.177 -0.902
H14 0.665 -3.036 -2.399
H15 1.464 -1.724 -1.501
H16 0.634 -1.390 -3.035
H17 0.322 -2.244 0.755
H18 -0.620 -3.625 0.146
H19 -1.430 -2.334 1.040

Bonds of each atom but hydrogen, with their lengths:
C1: O2 1.413, H9 1.085, H10 1.094, H11 1.092
O2: C1 1.413, C3 1.409
C3: O2 1.409, C4 1.467, H12 1.096, H13 1.089
C4: C3 1.467, C5 1.215
C5: C4 1.215, P6 1.766
P6: C5 1.766, C7 1.837, C8 1.837
C7: P6 1.837, H14 1.091, H15 1.088, H16 1.088
C8: P6 1.837, H17 1.090, H18 1.091, H19 1.088

Triple bond: C4#C5

SMILES: COCC#CP(C)C

atom x y z
C1 -0.219 4.866 1.451
C2 0.812 4.275 1.259
C3 2.058 3.549 1.025
C4 1.877 2.118 0.599
C5 0.703 1.497 0.432
C6 0.589 0.108 0.019
C7 -0.586 -0.514 -0.144
C8 -0.808 -1.941 -0.565
C9 0.499 -2.685 -0.811
C10 -1.596 -2.653 0.539
C11 -1.643 -1.943 -1.849
H12 -1.123 5.396 1.623
H13 2.638 4.080 0.267
H14 2.661 3.580 1.936
H15 2.796 1.572 0.421
H16 -0.216 2.044 0.610
H17 1.517 -0.425 -0.156
H18 -1.495 0.055 0.043
H19 0.288 -3.712 -1.112
H20 1.079 -2.215 -1.606
H21 1.113 -2.718 0.090
H22 -1.025 -2.679 1.467
H23 -2.539 -2.142 0.735
H24 -1.823 -3.679 0.243
H25 -1.868 -2.966 -2.155
H26 -2.587 -1.417 -1.699
H27 -1.106 -1.451 -2.661

Bonds of each atom but hydrogen, with their lengths:
C1: C2 1.204, H12 1.062
C2: C1 1.204, C3 1.461
C3: C2 1.461, C4 1.504, H13 1.092, H14 1.093
C4: C3 1.504, C5 1.339, H15 1.084
C5: C4 1.339, C6 1.454, H16 1.084
C6: C5 1.454, C7 1.339, H17 1.084
C7: C6 1.339, C8 1.504, H18 1.089
C8: C7 1.504, C9 1.524, C10 1.532, C11 1.532
C9: C8 1.524, H19 1.091, H20 1.091, H21 1.091
C10: C8 1.532, H22 1.090, H23 1.090, H24 1.092
C11: C8 1.532, H25 1.091, H26 1.091, H27 1.091

Double bonds: C4=C5, C6=C7
Triple bond: C1#C2

SMILES: C#CC/C=C/C=C/C(C)(C)C